**Bonds broken and formed, calculated (isolated molecules, 298.15 K, bond dissociation enthalpies in kcal/mol, ±0.5 kcal/mol)**

O=CCNC(=O)OCS + hydrogen ([H][H]) → O=COCS + NCC=O
Broken: C-N in O=CCNC(=O)OCS 103.4, H-H in hydrogen ([H][H]) 104.1
Formed: C-H in O=COCS 99.6, N-H in NCC=O 100.8
ΔH = 207.5 - 200.4 = 7.1 kcal/mol